Computed bond strengths (isolated molecules, 298.15 K, from a machine-learned potential, ±0.02 eV)

CC(=O)c1ccnc(N)c1:

bond	radicals formed	bond dissociation enthalpy (eV)
C-C	methyl radical, [CH3] + Nc1cc([C]=O)ccn1	3.722
N-H	CC(=O)c1ccnc([NH])c1 + hydrogen atom, [H]	4.137
C-H	[CH2]C(=O)c1ccnc(N)c1 + hydrogen atom, [H]	4.177
C-C	acetyl radical, C[C]=O + Nc1c[c]ccn1	4.180
C-N	CC(=O)c1c[c]ncc1 + amino radical, [NH2]	4.584
C-H	CC(=O)c1c[c]nc(N)c1 + hydrogen atom, [H]	4.669
C-H	CC(=O)c1[c]c(N)ncc1 + hydrogen atom, [H]	4.879
C-H	CC(=O)c1[c]cnc(N)c1 + hydrogen atom, [H]	4.940

CC(=O)c1ccnc(S(C)(=O)=O)c1:

bond	radicals formed	bond dissociation enthalpy (eV)
C-S	CC(=O)c1ccnc([S](=O)=O)c1 + methyl radical, [CH3]	3.182
C-S	CC(=O)c1c[c]ncc1 + C[S](=O)=O	3.323
C-C	methyl radical, [CH3] + CS(=O)(=O)c1cc([C]=O)ccn1	3.797
C-H	[CH2]C(=O)c1ccnc(S(C)(=O)=O)c1 + hydrogen atom, [H]	4.176
C-C	acetyl radical, C[C]=O + CS(=O)(=O)c1c[c]ccn1	4.178
C-H	[CH2]S(=O)(=O)c1cc(C(C)=O)ccn1 + hydrogen atom, [H]	4.544
C-H	CC(=O)c1c[c]nc(S(C)(=O)=O)c1 + hydrogen atom, [H]	4.734
C-H	CC(=O)c1[c]cnc(S(C)(=O)=O)c1 + hydrogen atom, [H]	4.957
C-H	CC(=O)c1[c]c(S(C)(=O)=O)ncc1 + hydrogen atom, [H]	4.988

CC(=O)c1ccnc(S)c1:

bond	radicals formed	bond dissociation enthalpy (eV)
C-S	CC(=O)c1c[c]ncc1 + sulfanyl radical, [SH]	3.689
C-C	methyl radical, [CH3] + O=[C]c1ccnc(S)c1	3.739
S-H	CC(=O)c1ccnc([S])c1 + hydrogen atom, [H]	3.743
C-C	acetyl radical, C[C]=O + Sc1c[c]ccn1	4.163
C-H	[CH2]C(=O)c1ccnc(S)c1 + hydrogen atom, [H]	4.183
C-H	CC(=O)c1c[c]nc(S)c1 + hydrogen atom, [H]	4.691
C-H	CC(=O)c1[c]c(S)ncc1 + hydrogen atom, [H]	4.887
C-H	CC(=O)c1[c]cnc(S)c1 + hydrogen atom, [H]	4.925

CC(C)(C)c1cc(-c2ccccc2)ccn1:

bond	radicals formed	bond dissociation enthalpy (eV)
C-C	methyl radical, [CH3] + C[C](C)c1cc(-c2ccccc2)ccn1	3.304
C-C	tert-butyl radical, C[C](C)C + [c]1cc(-c2ccccc2)ccn1	4.173
C-H	[CH2]C(C)(C)c1cc(-c2ccccc2)ccn1 + hydrogen atom, [H]	4.433
C-H	CC(C)(C)c1cc(-c2ccccc2)c[c]n1 + hydrogen atom, [H]	4.624
C-H	CC(C)(C)c1[c]c(-c2ccccc2)ccn1 + hydrogen atom, [H]	4.834
C-H	CC(C)(C)c1cc(-c2[c]cccc2)ccn1 + hydrogen atom, [H]	4.882
C-H	CC(C)(C)c1cc(-c2c[c]ccc2)ccn1 + hydrogen atom, [H]	4.886
C-H	CC(C)(C)c1cc(-c2cc[c]cc2)ccn1 + hydrogen atom, [H]	4.899
C-H	CC(C)(C)c1cc(-c2ccccc2)[c]cn1 + hydrogen atom, [H]	4.919
C-C	CC(C)(C)c1c[c]ccn1 + phenyl radical, [c]1ccccc1	5.094

CC(C)(C)c1cc(Br)ccn1:

bond	radicals formed	bond dissociation enthalpy (eV)
C-C	methyl radical, [CH3] + C[C](C)c1cc(Br)ccn1	3.299
C-Br	CC(C)(C)c1c[c]ccn1 + bromine atom, [Br]	3.523
C-C	tert-butyl radical, C[C](C)C + Brc1c[c]ncc1	4.190
C-H	[CH2]C(C)(C)c1cc(Br)ccn1 + hydrogen atom, [H]	4.438
C-H	CC(C)(C)c1cc(Br)c[c]n1 + hydrogen atom, [H]	4.625
C-H	CC(C)(C)c1[c]c(Br)ccn1 + hydrogen atom, [H]	4.900
C-H	CC(C)(C)c1cc(Br)[c]cn1 + hydrogen atom, [H]	4.985

CC(C)(C)c1cc(C#N)ccn1:

bond	radicals formed	bond dissociation enthalpy (eV)
C-C	methyl radical, [CH3] + C[C](C)c1cc(C#N)ccn1	3.286
C-C	tert-butyl radical, C[C](C)C + N#Cc1c[c]ncc1	4.225
C-H	[CH2]C(C)(C)c1cc(C#N)ccn1 + hydrogen atom, [H]	4.446
C-H	CC(C)(C)c1cc(C#N)c[c]n1 + hydrogen atom, [H]	4.650
C-H	CC(C)(C)c1[c]c(C#N)ccn1 + hydrogen atom, [H]	4.922
C-H	CC(C)(C)c1cc(C#N)[c]cn1 + hydrogen atom, [H]	5.003
C-C	CC(C)(C)c1c[c]ccn1 + [C]#N	5.691

CC(C)(C)c1cc(Cc2ccccc2)ccn1:

bond	radicals formed	bond dissociation enthalpy (eV)
C-C	methyl radical, [CH3] + C[C](C)c1cc(Cc2ccccc2)ccn1	3.304
C-H	CC(C)(C)c1cc([CH]c2ccccc2)ccn1 + hydrogen atom, [H]	3.623
C-C	CC(C)(C)c1c[c]ccn1 + benzyl radical, [CH2]c1ccccc1	3.922
C-C	[CH2]c1ccnc(C(C)(C)C)c1 + phenyl radical, [c]1ccccc1	3.973
C-C	tert-butyl radical, C[C](C)C + [c]1cc(Cc2ccccc2)ccn1	4.166
C-H	[CH2]C(C)(C)c1cc(Cc2ccccc2)ccn1 + hydrogen atom, [H]	4.436
C-H	CC(C)(C)c1cc(Cc2ccccc2)c[c]n1 + hydrogen atom, [H]	4.610
C-H	CC(C)(C)c1[c]c(Cc2ccccc2)ccn1 + hydrogen atom, [H]	4.849
C-H	CC(C)(C)c1cc(Cc2c[c]ccc2)ccn1 + hydrogen atom, [H]	4.881
C-H	CC(C)(C)c1cc(Cc2[c]cccc2)ccn1 + hydrogen atom, [H]	4.884
C-H	CC(C)(C)c1cc(Cc2cc[c]cc2)ccn1 + hydrogen atom, [H]	4.898
C-H	CC(C)(C)c1cc(Cc2ccccc2)[c]cn1 + hydrogen atom, [H]	4.923

CC(C)(C)c1cc(F)ccn1:

bond	radicals formed	bond dissociation enthalpy (eV)
C-C	methyl radical, [CH3] + C[C](C)c1cc(F)ccn1	3.302
C-C	tert-butyl radical, C[C](C)C + Fc1c[c]ncc1	4.198
C-H	[CH2]C(C)(C)c1cc(F)ccn1 + hydrogen atom, [H]	4.451
C-H	CC(C)(C)c1cc(F)c[c]n1 + hydrogen atom, [H]	4.638
C-H	CC(C)(C)c1[c]c(F)ccn1 + hydrogen atom, [H]	4.956
C-H	CC(C)(C)c1cc(F)[c]cn1 + hydrogen atom, [H]	5.037
C-F	CC(C)(C)c1c[c]ccn1 + fluorine atom, [F]	5.476